Conformers, calculated (isolated molecules, atoms numbered as in the SMILES, hydrogens last, ±0.4 kJ/mol):

**Fc1ccc([C@@H]2CC[C@@H](Cl)CC2)cc1**

{"conformer": "1", "shape": "C4-C5-C6-C7 -118°; C5 on C6 equatorial; Cl10 on C9 equatorial", "relative_energy_kj_per_mol": 0.00}
{"conformer": "2", "shape": "C4-C5-C6-C7 56°", "relative_energy_kj_per_mol": 27.13}

**Fc1ccc([C@@H]2CC[C@@H](F)CC2)cc1**

{"conformer": "1", "shape": "C4-C5-C6-C7 62°; C5 on C6 equatorial; F10 on C9 equatorial", "relative_energy_kj_per_mol": 0.00}
{"conformer": "2", "shape": "C4-C5-C6-C7 -9°; C5 on C6 axial; F10 on C9 axial", "relative_energy_kj_per_mol": 8.93}
{"conformer": "3", "shape": "C4-C5-C6-C7 64°; C5 on C6 axial; F10 on C9 axial", "relative_energy_kj_per_mol": 15.92}
{"conformer": "4", "shape": "C4-C5-C6-C7 -127°", "relative_energy_kj_per_mol": 22.72}
{"conformer": "5", "shape": "C4-C5-C6-C7 55°", "relative_energy_kj_per_mol": 27.10}

**N#C[C@@H]1CC[C@H](Cl)CC1**

{"conformer": "1", "shape": "C2 on C3 axial; Cl7 on C6 equatorial", "relative_energy_kj_per_mol": 0.00}
{"conformer": "2", "shape": "C2 on C3 equatorial; Cl7 on C6 axial", "relative_energy_kj_per_mol": 0.23}
{"conformer": "3", "shape": "differs in other angles", "relative_energy_kj_per_mol": 28.12}

**N#C[C@@H]1CC[C@@H](Cl)CC1**

{"conformer": "1", "shape": "C2 on C3 axial; Cl7 on C6 axial", "relative_energy_kj_per_mol": 0.00}
{"conformer": "2", "shape": "C2 on C3 equatorial; Cl7 on C6 equatorial", "relative_energy_kj_per_mol": 3.42}
{"conformer": "3", "shape": "differs in other angles", "relative_energy_kj_per_mol": 27.88}

**N#C[C@@H]1CC[C@H](N)CC1**

{"conformer": "1", "shape": "C5-C6-N7-H16 -63°; C2 on C3 axial; N7 on C6 equatorial", "relative_energy_kj_per_mol": 0.00}
{"conformer": "2", "shape": "C5-C6-N7-H16 61°; C2 on C3 equatorial; N7 on C6 axial", "relative_energy_kj_per_mol": 1.67}
{"conformer": "3", "shape": "C5-C6-N7-H16 -58°; C2 on C3 equatorial; N7 on C6 axial", "relative_energy_kj_per_mol": 6.53}
{"conformer": "4", "shape": "C5-C6-N7-H16 55°", "relative_energy_kj_per_mol": 26.61}
{"conformer": "5", "shape": "C5-C6-N7-H16 -62°", "relative_energy_kj_per_mol": 26.91}

**N#C[C@@H]1CC[C@@H](N)CC1**

{"conformer": "1", "shape": "C5-C6-N7-H16 -62°; C2 on C3 equatorial; N7 on C6 equatorial", "relative_energy_kj_per_mol": 0.00}
{"conformer": "2", "shape": "C5-C6-N7-H16 -179°", "relative_energy_kj_per_mol": 23.71}
{"conformer": "3", "shape": "C5-C6-N7-H16 -54°", "relative_energy_kj_per_mol": 26.42}
{"conformer": "4", "shape": "C5-C6-N7-H16 57°", "relative_energy_kj_per_mol": 29.44}